A distorted molecule, calculated positions (Å) and forces (eV/Å, ±0.009). Atoms in the order of the SMILES, hydrogens last

## C[Si](C)(C)COCC(=O)O

Energy above the relaxed shape: 0.775 eV

C1: at (-2.675, -0.099, -0.131); force (-0.958, 0.580, 0.164)
Si2: at (-1.053, 0.911, -0.354); force (-0.812, -2.476, -0.799)
C3: at (-0.512, 0.696, -2.162); force (-0.332, -2.677, 1.675)
C4: at (-1.314, 2.652, 0.131); force (0.665, 0.485, -0.385)
C5: at (0.253, 0.010, 0.713); force (0.255, 2.696, -1.238)
O6: at (0.367, -1.292, 0.340); force (-0.701, -1.869, -1.263)
C7: at (1.364, -1.968, 0.996); force (-0.064, 0.286, 0.339)
C8: at (2.727, -1.554, 0.487); force (1.324, -2.458, 1.553)
O9: at (3.031, -0.851, -0.417); force (-0.027, 0.425, -0.122)
O10: at (3.675, -2.310, 1.251); force (-0.758, 1.503, -1.222)
H11: at (-3.093, 0.006, 0.894); force (0.656, -0.324, -0.225)
H12: at (-3.543, 0.342, -0.689); force (0.893, -0.321, -0.131)
H13: at (-2.618, -1.178, -0.390); force (0.136, 0.745, 0.191)
H14: at (-0.400, -0.425, -2.418); force (-0.195, 1.824, 0.442)
H15: at (0.390, 1.184, -2.333); force (1.780, 0.710, -0.350)
H16: at (-1.225, 1.136, -2.779); force (-1.375, 0.591, -1.262)
H17: at (-0.349, 3.134, -0.016); force (0.117, 0.332, -0.283)
H18: at (-1.454, 2.737, 1.198); force (-0.726, 0.165, 0.216)
H19: at (-2.056, 3.159, -0.517); force (0.250, -0.218, 0.730)
H20: at (1.206, 0.549, 0.581); force (-0.012, -0.029, 0.039)
H21: at (0.007, 0.088, 1.726); force (-0.491, 0.155, 1.995)
H22: at (1.204, -3.036, 0.890); force (0.274, -0.138, -0.421)
H23: at (1.292, -1.800, 2.070); force (0.326, 0.212, 0.233)
H24: at (4.539, -2.024, 0.912); force (-0.225, -0.196, 0.126)

Bond to hydrogen, length, relaxed length, force on H away from its neighbour:
C1–H11 1.112 1.090 -0.485
C1–H12 1.122 1.090 -0.752
C1–H13 1.111 1.090 -0.761
C3–H14 1.155 1.090 -1.887
C3–H15 1.040 1.090 1.935
C3–H16 1.041 1.091 1.940
C4–H17 1.089 1.090 0.289
C4–H18 1.079 1.090 0.321
C4–H19 1.108 1.092 -0.694
C5–H20 1.103 1.095 -0.029
C5–H21 1.045 1.098 2.060
C7–H22 1.085 1.089 0.137
C7–H23 1.089 1.096 0.241
O10–H24 0.971 0.965 -0.302